# Computed enthalpies of isomers of C6H12O (gas phase, 298.15 K, from a machine-learned potential, ±0.007 eV)

isomer: ΔH relative to the lowest isomer listed (eV)
- CC(C)/C=C/CO: 0.000
- CC(C)/C=C\CO: 0.081